Reaction energies, computed (gas phase, 298.15 K, machine-learned potential, ±0.7 kcal/mol):

| reaction | heat of reaction (kcal/mol) |
| --- | --- |
| CS(=O)(=O)CNC(=O)OCCl + chlorine, ClCl → O=C(NCS(=O)(=O)CCl)OCCl + hydrogen chloride, Cl | -22.5 |
| CS(=O)(=O)CNC(=O)OCCl + water, O → CS(=O)(=O)CNC(=O)OCO + hydrogen chloride, Cl | -3.1 |
| CS(=O)(=O)CNC(=O)OCO + chlorine, ClCl → CS(=O)(=O)CNC(=O)OC(O)Cl + hydrogen chloride, Cl | -29.6 |
| CS(=O)(=O)CNC(=O)OCO → CS(=O)(=O)CNC(=O)OC=O + hydrogen, [H][H] | 14.9 |
| CS(=O)(=O)CNC(=O)OCS + water, O → CS(=O)(=O)CNC(=O)O + OCS | 2.9 |
| CS(=O)(=O)CNC(=O)OCS + chlorine, ClCl → CS(=O)(=O)C(Cl)NC(=O)OCS + hydrogen chloride, Cl | -24.8 |
| CS(=O)(=O)CNC(=O)OCc1ccccc1 + methane, C → COC(=O)NCS(C)(=O)=O + toluene, Cc1ccccc1 | 5.4 |
| CS(=O)(=O)CNC(=O)OCc1ccccc1 + nitric acid, O[N+](=O)[O-] → CS(=O)(=O)CNC(=O)OCc1cccc([N+](=O)[O-])c1 + water, O | -29.3 |
| CS(=O)(=O)COC(=O)NCC#N + methane, C → hydrogen cyanide, C#N + CCNC(=O)OCS(C)(=O)=O | 3.5 |
| CS(=O)(=O)COC(=O)NCC#N + methane, C → acetonitrile, CC#N + CNC(=O)OCS(C)(=O)=O | -2.3 |
| CS(=O)(=O)COC(=O)NCC(=O)O + chlorine, ClCl → CS(=O)(=O)C(Cl)OC(=O)NCC(=O)O + hydrogen chloride, Cl | -23.3 |
| CS(=O)(=O)COC(=O)NCC(=O)O + chlorine, ClCl → O=C(O)CNC(=O)OCS(=O)(=O)CCl + hydrogen chloride, Cl | -22.1 |
| CS(=O)(=O)COC(=O)NCC1CC1 + hydrogen, [H][H] → CCCCNC(=O)OCS(C)(=O)=O | -35.7 |
| CS(=O)(=O)COC(=O)NCC1CC1 + chlorine, ClCl → CS(=O)(=O)COC(=O)NCC1(Cl)CC1 + hydrogen chloride, Cl | -30.3 |
| CS(=O)(=O)COC(=O)NCCN + methane, C → CCNC(=O)OCS(C)(=O)=O + methylamine, CN | 5.5 |
| CS(=O)(=O)COC(=O)NCCN + chlorine, ClCl → CS(=O)(=O)COC(=O)NC(Cl)CN + hydrogen chloride, Cl | -31.1 |
| CS(=O)(=O)COC(=O)NCCO → CS(=O)(=O)COC(=O)NCC=O + hydrogen, [H][H] | 19.7 |
| CS(=O)(=O)COC(=O)NCCO + chlorine, ClCl → CS(=O)(=O)COC(=O)NCC(O)Cl + hydrogen chloride, Cl | -32.2 |
| CS(=O)(=O)COC(=O)NCF + chlorine, ClCl → O=C(NCF)OCS(=O)(=O)CCl + hydrogen chloride, Cl | -20.2 |
| CS(=O)(=O)COC(=O)NCF + water, O → CS(=O)(=O)CO + O=C(O)NCF | -0.5 |
| CS(=O)(=O)COC(=O)NCN + water, O → CS(=O)(=O)COC(=O)O + NCN | 11.2 |
| CS(=O)(=O)COC(=O)NCN + chlorine, ClCl → CS(=O)(=O)COC(=O)NC(N)Cl + hydrogen chloride, Cl | -31.4 |
| CS(=O)(=O)COC(=O)NC[N+](=O)[O-] + chlorine, ClCl → CS(=O)(=O)C(Cl)OC(=O)NC[N+](=O)[O-] + hydrogen chloride, Cl | -23.8 |
| CS(=O)(=O)COC(=O)NC[N+](=O)[O-] + 3 hydrogen, [H][H] → CS(=O)(=O)COC(=O)NCN + 2 water, O | -106.7 |